# Calculated deprotonation enthalpies (gas phase, 298.15 K, from a machine-learned potential, ±0.019 eV)

## CC(=O)C(Br)CCl

ion formed,atom,deprotonation enthalpy (eV)
[CH2-]C(=O)C(Br)CCl,C,15.292

## CC(=O)C(C)Br

ion formed,atom,deprotonation enthalpy (eV)
[CH2-]C(=O)C(C)Br,C,15.538
CC(=O)[C-](C)Br,C,15.553

## CC(=O)CC(Br)CO

ion formed,atom,deprotonation enthalpy (eV)
[CH2-]C(=O)CC(Br)CO,C,15.169
CC(=O)CC(Br)C[O-],O,15.474